Geometry, computed (gas phase, Å, at the energy minimum):

CP(C)/C=C\C=N\Cc1ccccc1, C12H16NP

Rotational constants (GHz): 1.592, 0.192, 0.186

30
CP(C)/C=C\C=N\Cc1ccccc1
C -1.58 -2.12 1.31
C -3.85 -0.86 2.25
H 4.62 4.25 -0.38
H -0.94 -0.44 -0.75
C 1.30 0.22 -1.73
H -1.66 -2.82 2.15
H 0.91 2.89 -2.03
C 4.31 2.12 -0.39
H -4.90 -0.60 2.10
H -3.33 0.04 2.57
C -0.36 -1.83 0.85
C 2.22 1.35 -1.34
H 1.76 -0.34 -2.55
C 1.86 2.67 -1.58
C 3.45 1.08 -0.74
H -3.69 -3.63 -0.29
H -3.99 -3.63 1.46
H 2.43 4.74 -1.43
C 2.72 3.72 -1.24
H -3.79 -1.61 3.04
C -0.09 -0.92 -0.26
H 3.73 0.06 -0.54
H -5.12 -2.83 0.35
H 5.26 1.90 0.07
C -4.07 -3.05 0.54
P -3.15 -1.46 0.66
C 3.95 3.44 -0.64
N 1.12 -0.70 -0.63
H 0.52 -2.27 1.30
H 0.35 0.63 -2.10

CP(C)/C=C\C=N/Cl, C5H9ClNP

Rotational constants (GHz): 4.177, 0.495, 0.490

17
CP(C)/C=C\C=N/Cl
H 0.92 3.06 0.10
H -0.12 -2.47 1.19
H -2.16 0.85 -1.39
H 0.13 2.22 1.45
N 1.40 -3.41 -0.92
C 0.16 -1.74 0.44
H 1.24 -1.51 -1.44
C 0.96 -2.23 -0.67
C -0.24 -0.46 0.56
H -1.52 2.50 -1.33
C 0.79 2.10 0.60
P 0.14 0.88 -0.62
C -1.56 1.54 -0.80
H 1.77 1.77 0.95
H -2.04 1.70 0.17
Cl 0.98 -4.61 0.27
H -0.83 -0.20 1.43

CP(C)/C=C\C=N\Cl, C5H9ClNP

Rotational constants (GHz): 3.409, 0.490, 0.482

17
CP(C)/C=C\C=N\Cl
H 0.71 -0.76 -2.16
C 0.51 2.00 1.04
H 0.33 1.70 2.07
Cl 1.74 -2.51 -3.84
C 0.73 -1.70 -0.17
H 0.16 3.02 0.90
C 0.98 -1.65 -1.60
H -2.01 0.71 1.65
N 1.51 -2.69 -2.14
H 1.59 1.98 0.85
H -2.68 0.25 0.07
H 1.03 -2.62 0.32
P -0.35 0.91 -0.16
C -2.03 0.95 0.58
H -2.45 1.96 0.46
C 0.18 -0.69 0.53
H 0.05 -0.84 1.60

CP(C)/C=C\C=N/F, C5H9FNP

Rotational constants (GHz): 4.357, 0.670, 0.657

17
CP(C)/C=C\C=N/F
H -3.14 -0.07 -0.69
H -2.17 1.39 -0.95
C 1.62 0.83 0.12
N 3.42 0.62 -1.54
H -1.98 -2.40 0.49
F 4.11 1.40 -0.59
C 0.37 0.50 0.48
P -0.77 -0.55 -0.49
C 2.23 0.39 -1.12
H 2.23 1.45 0.76
H -0.00 0.88 1.43
C -2.28 0.50 -0.33
H -0.28 -2.43 0.97
C -1.15 -1.78 0.82
H -1.41 -1.31 1.76
H 1.66 -0.21 -1.82
H -2.45 0.80 0.71